# Enthalpies of isomers (computed, isolated molecules, 298.15 K)

## C10H20N2O (±1 kJ/mol)

isomer: enthalpy above the lowest of these (kJ/mol)
CC[C@H]1NC[C@@H]1OC[C@@H]1CCNC1: 2.1
CC[C@H]1NC[C@@H]1OC[C@H]1CCNC1: 0.0
CC[C@H]1NC[C@H]1OC[C@H]1CCNC1: 8.7
CC[C@H]1NC[C@H]1OC[C@@H]1CCNC1: 9.1

## C6H14SSi (±1.5 kJ/mol)

CC[Si](C)(C)[C@H]1CS1: 16.2
C[Si](C)(C)C/C=C\S: 0.0
C[Si](C)(C)[C@H]1CCS1: 16.4
C[Si](C)(C)/C=C/CS: 13.5

## C6H11NO (±0.8 kJ/mol)

C=C(C)[C@H]1N[C@@H]1OC: 0.0
C=C(C)[C@H]1N[C@H]1OC: 2.2

## C11H11NO4 (±1.1 kJ/mol)

CC(=O)C/C(O)=C/c1ccc([N+](=O)[O-])cc1: 0.0
CC(=O)C/C(O)=C\c1ccc([N+](=O)[O-])cc1: 11.6

## C11H24N2O3SSi (±1.2 kJ/mol)

CC(=O)[C@]1([Si](C)(C)C)CCNC[C@H](S(N)(=O)=O)C1: 0.0
CC(=O)[C@]1([Si](C)(C)C)CCNC[C@@H](S(N)(=O)=O)C1: 6.9

## C4H9BrO3 (±1.5 kJ/mol)

OCCC(O)(O)CBr: 0.0
COOC[C@H](O)CBr: 312.5
COCC(O)(O)CBr: 51.8
COC(O)(CBr)OC: 63.8